**Reaction enthalpies from bond strengths (computed, isolated molecules, 298.15 K, bond dissociation enthalpies in kJ/mol, from a machine-learned potential, ±3 kJ/mol)**

O=C(O)c1ccc2ccc(CO)cc2n1 + hydrogen fluoride, F → O=C(O)c1ccc2ccc(F)cc2n1 + methanol, CO
Broken: C-C in O=C(O)c1ccc2ccc(CO)cc2n1 418, F-H in hydrogen fluoride, F 570
Formed: C-F in O=C(O)c1ccc2ccc(F)cc2n1 529, C-H in methanol, CO 402
ΔH = 988 - 931 = 57 kJ/mol